# Conformers (computed, gas phase, atoms numbered as in the SMILES, hydrogens last, machine-learned potential, ±0.4 kJ/mol)

## CCCOCC1CC1

conformer,shape,ΔE (kJ/mol)
1,C1-C2-C3-O4 63°; C2-C3-O4-C5 -178°; C3-O4-C5-C6 -180°; O4-C5-C6-C7 -151°,0.0
2,C1-C2-C3-O4 -63°; C2-C3-O4-C5 178°; C3-O4-C5-C6 -179°; O4-C5-C6-C7 -83°,0.2
3,C1-C2-C3-O4 -179°; C2-C3-O4-C5 -178°; C3-O4-C5-C6 178°; O4-C5-C6-C7 84°,1.0
4,C1-C2-C3-O4 63°; C2-C3-O4-C5 -179°; C3-O4-C5-C6 180°; O4-C5-C6-C7 -36°,1.4
5,C1-C2-C3-O4 -180°; C2-C3-O4-C5 -180°; C3-O4-C5-C6 180°; O4-C5-C6-C7 36°,2.3

## CCCOCC1CCC1

conformer,shape,ΔE (kJ/mol)
1,C1-C2-C3-O4 -63°; C2-C3-O4-C5 180°; C3-O4-C5-C6 -179°; O4-C5-C6-C7 -53°,0.0
2,C1-C2-C3-O4 63°; C2-C3-O4-C5 -180°; C3-O4-C5-C6 180°; O4-C5-C6-C7 -69°,0.8
3,C1-C2-C3-O4 180°; C2-C3-O4-C5 -180°; C3-O4-C5-C6 179°; O4-C5-C6-C7 -53°,0.9
4,C1-C2-C3-O4 62°; C2-C3-O4-C5 -180°; C3-O4-C5-C6 -179°; O4-C5-C6-C7 69°,1.0
5,C1-C2-C3-O4 -180°; C2-C3-O4-C5 -180°; C3-O4-C5-C6 180°; O4-C5-C6-C7 -173°,1.8

## CCCOCCC

conformer,shape,ΔE (kJ/mol)
1,C1-C2-C3-O4 -63°; C2-C3-O4-C5 179°; C3-O4-C5-C6 -179°; O4-C5-C6-C7 63°,0.0
2,C1-C2-C3-O4 63°; C2-C3-O4-C5 -178°; C3-O4-C5-C6 -179°; O4-C5-C6-C7 62°,0.3
3,C1-C2-C3-O4 63°; C2-C3-O4-C5 -179°; C3-O4-C5-C6 -180°; O4-C5-C6-C7 180°,1.0
4,C1-C2-C3-O4 -180°; C2-C3-O4-C5 -179°; C3-O4-C5-C6 180°; O4-C5-C6-C7 179°,1.8
5,C1-C2-C3-O4 57°; C2-C3-O4-C5 76°; C3-O4-C5-C6 -179°; O4-C5-C6-C7 64°,4.5

## CCCOCCCO

conformer,shape,ΔE (kJ/mol)
1,C1-C2-C3-O4 -64°; C2-C3-O4-C5 180°; C3-O4-C5-C6 178°; O4-C5-C6-C7 -60°; C5-C6-C7-O8 72°; hydrogen bond O8-H···O4 1.98 Å,0.0
2,C1-C2-C3-O4 65°; C2-C3-O4-C5 -178°; C3-O4-C5-C6 -179°; O4-C5-C6-C7 -59°; C5-C6-C7-O8 72°; hydrogen bond O8-H···O4 1.97 Å,0.1
3,C1-C2-C3-O4 179°; C2-C3-O4-C5 179°; C3-O4-C5-C6 -180°; O4-C5-C6-C7 59°; C5-C6-C7-O8 -72°; hydrogen bond O8-H···O4 1.98 Å,0.7
4,C1-C2-C3-O4 -178°; C2-C3-O4-C5 -178°; C3-O4-C5-C6 80°; O4-C5-C6-C7 58°; C5-C6-C7-O8 -68°; hydrogen bond O8-H···O4 2.00 Å,4.8